Calculated reaction energies (gas phase, 298.15 K, machine-learned potential, ±0.02 eV)

reaction: type, heat of reaction (eV)
CC=CCOS(=O)(=O)O + Br = CC(Br)CCOS(=O)(=O)O: addition of hydrogen bromide to the C=C bond, -0.796
CC=CCOS(=O)(=O)O + O = CC(O)CCOS(=O)(=O)O: addition of water to the C=C bond, -0.604
C#Cc1csc(C=C)n1 + ClCl = C#Cc1nc(C=C)sc1Cl + Cl: chlorination of the aromatic ring, -1.059
C#Cc1csc(C=C)n1 + Br = C#Cc1csc(C(C)Br)n1: addition of hydrogen bromide to the C=C bond, -0.650
C=CC=O + C#N = C=CC(O)C#N: addition of hydrogen cyanide to the carbonyl group, -0.426
C=CC=O + [H][H] = CCC=O: hydrogenation of the C=C bond, -1.260
CSCC(=S)OCN + C = CC(=S)OCN + CSC: exchange of groups with methane, 0.129
CSCC(=S)OCN + ClCl = CSC(Cl)C(=S)OCN + Cl: chlorination of a saturated carbon, -1.089
C[SiH2][Si](C)(C)C + ClCl = C[Si](C)(C)[SiH2]CCl + Cl: chlorination of a saturated carbon, -1.107
C[SiH2][Si](C)(C)C + ClCl = C[SiH2][Si](C)(C)CCl + Cl: chlorination of a saturated carbon, -1.122
SC=CC1CO1 + O = OC(S)CC1CO1: addition of water to the C=C bond, -0.484
SC=CC1CO1 + O = OCC(O)C=CS: opening of the epoxide with water, -0.961
C=CCC(C)(O)OC + O = COC(C)(O)CC(C)O: addition of water to the C=C bond, -0.547
C=CCC(C)(O)OC = C=CC=C(C)OC + O: loss of water, 0.516
CC(=O)NN1CCN=N1 + ClCl = O=C(CCl)NN1CCN=N1 + Cl: chlorination of a saturated carbon, -1.112
CC(=O)NN1CCN=N1 + O = CC(=O)O + NN1CCN=N1: hydrolysis of the C(=O)-N bond, 0.062